# Effects of one substituent, computed (gas phase, 298.15 K, ±0.5 kcal/mol)

## Bond dissociation enthalpy

| substituent | molecule | product | bond dissociation enthalpy (kcal/mol) |
| --- | --- | --- | --- |
| ethynyl | C#CC(N)C(=O)NCC(C)(C)C | C#CC(N)C(=O)[N]CC(C)(C)C + [H] | 107.9 |
| H | CC(C)(C)CNC(=O)CN | CC(C)(C)C[N]C(=O)CN + [H] | 108.3 |
| ethyl | CCC(N)C(=O)NCC(C)(C)C | CCC(N)C(=O)[N]CC(C)(C)C + [H] | 108.4 |
| isopropyl | CC(C)C(N)C(=O)NCC(C)(C)C | CC(C)C(N)C(=O)[N]CC(C)(C)C + [H] | 108.8 |
| cyclopropyl | CC(C)(C)CNC(=O)C(N)C1CC1 | CC(C)(C)C[N]C(=O)C(N)C1CC1 + [H] | 108.9 |
| trifluoromethyl | CC(C)(C)CNC(=O)C(N)C(F)(F)F | CC(C)(C)C[N]C(=O)C(N)C(F)(F)F + [H] | 109.2 |
| 2-thienyl | CC(C)(C)CNC(=O)C(N)c1cccs1 | CC(C)(C)C[N]C(=O)C(N)c1cccs1 + [H] | 109.2 |
| methoxy | COC(N)C(=O)NCC(C)(C)C | COC(N)C(=O)[N]CC(C)(C)C + [H] | 109.6 |
| hydroxymethyl | CC(C)(C)CNC(=O)C(N)CO | CC(C)(C)C[N]C(=O)C(N)CO + [H] | 109.8 |
| methylsulfonyl | CC(C)(C)CNC(=O)C(N)S(C)(=O)=O | CC(C)(C)C[N]C(=O)C(N)S(C)(=O)=O + [H] | 110.9 |
| formyl | CC(C)(C)CNC(=O)C(N)C=O | CC(C)(C)C[N]C(=O)C(N)C=O + [H] | 111.3 |
| amino | CC(C)(C)CNC(=O)C(N)N | CC(C)(C)C[N]C(=O)C(N)N + [H] | 111.4 |

## Deprotonation enthalpy

| substituent | molecule | product | deprotonation enthalpy (kcal/mol) |
| --- | --- | --- | --- |
| nitro | N#CCCCCC[N+](=O)[O-] | N#CCCCC[CH-][N+](=O)[O-] | 344.9 |
| formyl | N#CCCCCCC=O | N#CCCCC[CH-]C=O | 350.8 |
| acetyl | CC(=O)CCCCCC#N | CC(=O)[CH-]CCCCC#N | 353.5 |
| methoxycarbonyl | COC(=O)CCCCCC#N | COC(=O)[CH-]CCCCC#N | 359.9 |
| carboxy | N#CCCCCCC(=O)O | N#CCCCC[CH-]C(=O)O | 361.0 |
| methylsulfonyl | CS(=O)(=O)CCCCCC#N | CS(=O)(=O)[CH-]CCCCC#N | 361.0 |
| carbamoyl | N#CCCCCCC(N)=O | N#CCCCC[CH-]C(N)=O | 363.0 |

## Proton affinity

| substituent | molecule | product | proton affinity (kcal/mol) |
| --- | --- | --- | --- |
| nitro | O=[N+]([O-])c1nc(C(F)(F)F)cs1 | O=[N+]([O-])c1[nH+]c(C(F)(F)F)cs1 | 191.0 |
| chloro | FC(F)(F)c1csc(Cl)n1 | FC(F)(F)c1csc(Cl)[nH+]1 | 200.8 |
| carboxy | O=C(O)c1nc(C(F)(F)F)cs1 | O=C(O)c1[nH+]c(C(F)(F)F)cs1 | 202.1 |
| ethynyl | C#Cc1nc(C(F)(F)F)cs1 | C#Cc1[nH+]c(C(F)(F)F)cs1 | 206.9 |
| methoxycarbonyl | COC(=O)c1nc(C(F)(F)F)cs1 | COC(=O)c1[nH+]c(C(F)(F)F)cs1 | 207.6 |
| vinyl | C=Cc1nc(C(F)(F)F)cs1 | C=Cc1[nH+]c(C(F)(F)F)cs1 | 210.1 |
| methylthio | CSc1nc(C(F)(F)F)cs1 | CSc1[nH+]c(C(F)(F)F)cs1 | 211.0 |
| ethyl | CCc1nc(C(F)(F)F)cs1 | CCc1[nH+]c(C(F)(F)F)cs1 | 211.6 |
| hydroxymethyl | OCc1nc(C(F)(F)F)cs1 | OCc1[nH+]c(C(F)(F)F)cs1 | 211.8 |
| acetamido | CC(=O)Nc1nc(C(F)(F)F)cs1 | CC(=O)Nc1[nH+]c(C(F)(F)F)cs1 | 212.0 |
| isopropyl | CC(C)c1nc(C(F)(F)F)cs1 | CC(C)c1[nH+]c(C(F)(F)F)cs1 | 212.7 |
| tert-butyl | CC(C)(C)c1nc(C(F)(F)F)cs1 | CC(C)(C)c1[nH+]c(C(F)(F)F)cs1 | 214.6 |